**Weakest bonds of unstable molecules (computed, gas phase, 298.15 K, ±0.02 eV)**

molecule: weakest bond; bond dissociation enthalpy (eV)
- N#CCC(=O)OO[N+](=O)[O-]: N-O; 1.223
- CN(Cc1ccccc1)[N+](=O)[O-]: N-N; 2.077
- O=[N+]([O-])N1CCN(Br)CC1: N-N; 2.066
- C#CCC(C)O[N+](=O)[O-]: N-O; 1.812